**Computed isomers (gas phase, 298.15 K)**

C6H10O3 (±0.4 kcal/mol):

| isomer | ΔH relative to the lowest isomer listed (kcal/mol) |
| --- | --- |
| CC(C)CC(=O)C(=O)O | 0.0 |
| CCCC(=O)C(=O)CO | 20.4 |

C15H20N4OS (±0.3 kcal/mol):

| isomer | ΔH relative to the lowest isomer listed (kcal/mol) |
| --- | --- |
| C#Cc1cccn1C(=O)N[C@]12CCCCN[C@H]1CSCN2 | 2.2 |
| C#Cc1cccn1C(=O)N[C@]12CCCCN[C@@H]1CSCN2 | 0.0 |

C8H14OS (±0.2 kcal/mol):

| isomer | ΔH relative to the lowest isomer listed (kcal/mol) |
| --- | --- |
| C1CC[C@H]2CCS[C@H]2OC1 | 0.0 |
| C1CC[C@H]2CCS[C@@H]2OC1 | 2.3 |

C11H12O3 (±0.2 kcal/mol):

| isomer | ΔH relative to the lowest isomer listed (kcal/mol) |
| --- | --- |
| C=CC[C@H]1C(=O)OC[C@@H]1c1ccco1 | 0.0 |
| C=CC[C@H]1C(=O)OC[C@H]1c1ccco1 | 2.2 |

C7H9ClO3 (±0.2 kcal/mol):

| isomer | ΔH relative to the lowest isomer listed (kcal/mol) |
| --- | --- |
| CC(=O)O[C@H]1CC[C@@H](Cl)C1=O | 1.1 |
| CC(=O)O[C@H]1CC[C@H](Cl)C1=O | 0.0 |

C9H8ClF3O2 (±0.7 kcal/mol):

| isomer | ΔH relative to the lowest isomer listed (kcal/mol) |
| --- | --- |
| FC(F)(F)OCOCc1ccc(Cl)cc1 | 0.0 |
| C#C[C@H]1[C@H](Cl)[C@H]2COC[C@@]12OC(F)(F)F | 55.0 |